Proton affinities (calculated, gas phase, 298.15 K, machine-learned potential, ±0.019 eV):

CN=C(C)C(F)(F)F:

| ion formed | atom | proton affinity (eV) |
| --- | --- | --- |
| C[NH+]=C(C)C(F)(F)F | N | 9.222 |

CN=C(C)C(N)=O:

| ion formed | atom | proton affinity (eV) |
| --- | --- | --- |
| C[NH+]=C(C)C(N)=O | N | 9.601 |

CN=C(C)C1CC1:

| ion formed | atom | proton affinity (eV) |
| --- | --- | --- |
| C[NH+]=C(C)C1CC1 | N | 10.202 |

CN=C(C)C1CCC1:

| ion formed | atom | proton affinity (eV) |
| --- | --- | --- |
| C[NH+]=C(C)C1CCC1 | N | 10.185 |

CN=C(C)C=O:

| ion formed | atom | proton affinity (eV) |
| --- | --- | --- |
| C[NH+]=C(C)C=O | N | 9.371 |
| CN=C(C)C=[OH+] | O | 8.418 |

CN=C(C)CC#N:

| ion formed | atom | proton affinity (eV) |
| --- | --- | --- |
| C[NH+]=C(C)CC#N | N | 9.581 |
| CN=C(C)CC#[NH+] | N | 8.478 |